**Bonds broken and formed, computed (isolated molecules, 298.15 K, bond dissociation enthalpies in kJ/mol, ±2 kJ/mol)**

C#Cc1cnccc1Cc1ccccc1 + OO -> C#Cc1cnccc1O + OCc1ccccc1; broken C-C in C#Cc1cnccc1Cc1ccccc1 389.6, O-O in OO 209.5; formed C-O in C#Cc1cnccc1O 486.8, C-O in OCc1ccccc1 340.2; ΔH 599.1 - 827.0 = -227.9 kJ/mol

NCCCBr + N -> NCCN + CBr; broken C-C in NCCCBr 379.6, N-H in N 448.6; formed C-N in NCCN 362.8, C-H in CBr 420.9; ΔH 828.2 - 783.7 = 44.5 kJ/mol